Electron affinities of radicals (computed, gas phase, 298.15 K, machine-learned potential, ±2 kJ/mol)

| radical | anion | electron affinity (kJ/mol) |
| --- | --- | --- |
| C=C[CH]C(=O)CC=[N+]=[N-] | C=C[CH-]C(=O)CC=[N+]=[N-] | 207 |
| C=CCC(=O)[CH]C=[N+]=[N-] | C=CCC(=O)[CH-]C=[N+]=[N-] | 163 |